# Computed conformers (isolated molecules, atoms numbered as in the SMILES, hydrogens last, ±0.4 kJ/mol)

## O=[N+]([O-])c1ccc(C=C=CC2CCC2)cc1

| conformer | shape | energy above the lowest (kJ/mol) |
| --- | --- | --- |
| 1 | O1-N2-C4-C5 179°; C6-C7-C8-C9 -1°; C9-C10-C11-C12 -3° | 0.00 |
| 2 | O1-N2-C4-C5 179°; C6-C7-C8-C9 179°; C9-C10-C11-C12 128° | 0.45 |
| 3 | O1-N2-C4-C5 0°; C6-C7-C8-C9 175°; C9-C10-C11-C12 5° | 1.92 |

## CC(=O)C/C=C/C=N/c1ccc(N)cc1

| conformer | shape | energy above the lowest (kJ/mol) |
| --- | --- | --- |
| 1 | C1-C2-C4-C5 163°; C2-C4-C5-C6 -131°; C5-C6-C7-N8 179°; C7-N8-C9-C10 -37°; C11-C12-N13-H26 -26° | 0.00 |
| 2 | C1-C2-C4-C5 84°; C2-C4-C5-C6 -114°; C5-C6-C7-N8 -179°; C7-N8-C9-C10 -35°; C11-C12-N13-H26 -26° | 0.38 |
| 3 | C1-C2-C4-C5 -86°; C2-C4-C5-C6 112°; C5-C6-C7-N8 179°; C7-N8-C9-C10 35°; C11-C12-N13-H26 -157° | 0.53 |
| 4 | C1-C2-C4-C5 73°; C2-C4-C5-C6 109°; C5-C6-C7-N8 -179°; C7-N8-C9-C10 36°; C11-C12-N13-H26 155° | 4.60 |
| 5 | C1-C2-C4-C5 70°; C2-C4-C5-C6 112°; C5-C6-C7-N8 -179°; C7-N8-C9-C10 36°; C11-C12-N13-H26 -27° | 4.96 |

## CC(=O)C/C=C/C=N\c1ccc(N)cc1

| conformer | shape | energy above the lowest (kJ/mol) |
| --- | --- | --- |
| 1 | C1-C2-C4-C5 165°; C2-C4-C5-C6 -132°; C5-C6-C7-N8 -179°; C7-N8-C9-C10 61°; C11-C12-N13-H26 155° | 0.00 |
| 2 | C1-C2-C4-C5 -164°; C2-C4-C5-C6 134°; C5-C6-C7-N8 180°; C7-N8-C9-C10 124°; C11-C12-N13-H26 155° | 0.08 |
| 3 | C1-C2-C4-C5 -169°; C2-C4-C5-C6 132°; C5-C6-C7-N8 180°; C7-N8-C9-C10 -60°; C11-C12-N13-H26 28° | 0.94 |
| 4 | C1-C2-C4-C5 86°; C2-C4-C5-C6 -113°; C5-C6-C7-N8 -179°; C7-N8-C9-C10 -90°; C11-C12-N13-H26 -28° | 2.02 |
| 5 | C1-C2-C4-C5 -62°; C2-C4-C5-C6 -107°; C5-C6-C7-N8 -176°; C7-N8-C9-C10 57°; C11-C12-N13-H26 27° | 3.48 |

## CC(=O)C/C=C\C=N/c1ccc(N)cc1

| conformer | shape | energy above the lowest (kJ/mol) |
| --- | --- | --- |
| 1 | C1-C2-C4-C5 85°; C2-C4-C5-C6 -104°; C5-C6-C7-N8 171°; C7-N8-C9-C10 130°; C11-C12-N13-H26 156° | 0.00 |
| 2 | C1-C2-C4-C5 -85°; C2-C4-C5-C6 102°; C5-C6-C7-N8 -169°; C7-N8-C9-C10 -133°; C11-C12-N13-H26 27° | 0.38 |
| 3 | C1-C2-C4-C5 -170°; C2-C4-C5-C6 154°; C5-C6-C7-N8 -174°; C7-N8-C9-C10 56°; C11-C12-N13-H26 155° | 0.85 |
| 4 | C1-C2-C4-C5 -82°; C2-C4-C5-C6 109°; C5-C6-C7-N8 177°; C7-N8-C9-C10 -56°; C11-C12-N13-H26 -155° | 0.87 |

## CC(=O)C/C=C\C=N\c1ccc(N)cc1

| conformer | shape | energy above the lowest (kJ/mol) |
| --- | --- | --- |
| 1 | C1-C2-C4-C5 74°; C2-C4-C5-C6 74°; C5-C6-C7-N8 -175°; C7-N8-C9-C10 -31°; C11-C12-N13-H26 28° | 0.00 |
| 2 | C1-C2-C4-C5 -67°; C2-C4-C5-C6 -78°; C5-C6-C7-N8 -177°; C7-N8-C9-C10 -29°; C11-C12-N13-H26 157° | 3.10 |
| 3 | C1-C2-C4-C5 -155°; C2-C4-C5-C6 -71°; C5-C6-C7-N8 177°; C7-N8-C9-C10 38°; C11-C12-N13-H26 26° | 3.77 |
| 4 | C1-C2-C4-C5 82°; C2-C4-C5-C6 -108°; C5-C6-C7-N8 179°; C7-N8-C9-C10 92°; C11-C12-N13-H26 -28° | 12.00 |

## CCO[C@@H]1COSC1

| conformer | shape | energy above the lowest (kJ/mol) |
| --- | --- | --- |
| 1 | C1-C2-O3-C4 178°; C2-O3-C4-C5 -164° | 0.00 |
| 2 | C1-C2-O3-C4 -179°; C2-O3-C4-C5 -80° | 1.02 |
| 3 | C1-C2-O3-C4 -177°; C2-O3-C4-C5 -71° | 2.26 |
| 4 | C1-C2-O3-C4 173°; C2-O3-C4-C5 55° | 2.44 |
| 5 | C1-C2-O3-C4 -99°; C2-O3-C4-C5 64° | 8.66 |